**Calculated effects of one substituent (gas phase, 298.15 K, ±2 kJ/mol)**

Addition of methanol to the carbonyl group with CO:

| substituent | molecule | product | reaction enthalpy (kJ/mol) |
| --- | --- | --- | --- |
| aminomethyl | NCC(=O)CC1CC1 | COC(O)(CN)CC1CC1 | -51.5 |
| H | O=CCC1CC1 | COC(O)CC1CC1 | -53.8 |
| carboxymethyl | O=C(O)CC(=O)CC1CC1 | COC(O)(CC(=O)O)CC1CC1 | -53.0 |
| ethynyl | C#CC(=O)CC1CC1 | C#CC(O)(CC1CC1)OC | -39.3 |
| trifluoromethyl | O=C(CC1CC1)C(F)(F)F | COC(O)(CC1CC1)C(F)(F)F | -58.9 |
| dimethylphosphino | CP(C)C(=O)CC1CC1 | COC(O)(CC1CC1)P(C)C | -30.2 |
| isopropyl | CC(C)C(=O)CC1CC1 | COC(O)(CC1CC1)C(C)C | -41.0 |
| benzyl | O=C(Cc1ccccc1)CC1CC1 | COC(O)(Cc1ccccc1)CC1CC1 | -41.3 |
| propargyl | C#CCC(=O)CC1CC1 | C#CCC(O)(CC1CC1)OC | -43.8 |

Bond dissociation enthalpy:

| substituent | molecule | product | bond dissociation enthalpy (kJ/mol) |
| --- | --- | --- | --- |
| cyclopropyl | [N-]=[N+]=NCC(=O)CC1CC1 | [N-]=[N+]=NC[C]=O + [CH2]C1CC1 | 339.7 |
| benzyl | [N-]=[N+]=NCC(=O)CCc1ccccc1 | [N-]=[N+]=NC[C]=O + [CH2]Cc1ccccc1 | 361.4 |
| ethyl | CCCC(=O)CN=[N+]=[N-] | [CH2]CC + [N-]=[N+]=NC[C]=O | 353.8 |
| formyl | [N-]=[N+]=NCC(=O)CC=O | [N-]=[N+]=NC[C]=O + [CH2]C=O | 317.4 |
| phenyl | [N-]=[N+]=NCC(=O)Cc1ccccc1 | [N-]=[N+]=NC[C]=O + [CH2]c1ccccc1 | 302.0 |
| H | CC(=O)CN=[N+]=[N-] | [CH3] + [N-]=[N+]=NC[C]=O | 355.1 |
| fluoro | [N-]=[N+]=NCC(=O)CF | [N-]=[N+]=NC[C]=O + [CH2]F | 347.4 |
| mercapto | [N-]=[N+]=NCC(=O)CS | [N-]=[N+]=NC[C]=O + [CH2]S | 322.1 |

| substituent | molecule | product | bond dissociation enthalpy (kJ/mol) |
| --- | --- | --- | --- |
| H | C#CCC1CCC1 | [C]#C + [CH2]C1CCC1 | 521.1 |
| methoxymethyl | COCC#CCC1CCC1 | [C]#CCOC + [CH2]C1CCC1 | 520.7 |
| 4-aminophenyl | Nc1ccc(C#CCC2CCC2)cc1 | [C]#Cc1ccc(N)cc1 + [CH2]C1CCC1 | 491.4 |
| ethynyl | C#CC#CCC1CCC1 | [C]#CC#C + [CH2]C1CCC1 | 521.6 |
| hydroxy | OC#CCC1CCC1 | [C]#CO + [CH2]C1CCC1 | 490.1 |
| cyano | N#CC#CCC1CCC1 | [C]#CC#N + [CH2]C1CCC1 | 541.5 |